**Enthalpies of isomers, calculated (gas phase, 298.15 K, ±0.3 kcal/mol)**

C12H23BN2O4:

isomer: ΔH relative to the lowest isomer listed (kcal/mol)
- C[C@H]1CC[C@H]2CC[C@](B(O)O)([N+](=O)[O-])CN[C@@H]2CC1: 0.0
- C[C@H]1CC[C@H]2CC[C@@](B(O)O)([N+](=O)[O-])CN[C@@H]2CC1: 0.3
- C[C@H]1CC[C@H]2CC[C@](B(O)O)([N+](=O)[O-])CN[C@H]2CC1: 2.9
- C[C@H]1CC[C@H]2CC[C@@](B(O)O)([N+](=O)[O-])CN[C@H]2CC1: 4.7

C13H15NO:

- NC(=O)C/C=C/c1cccc(C2CC2)c1: 0.0
- NC(=O)C/C=C\c1cccc(C2CC2)c1: 1.4

C10H11NO4S:

- C[S@](=O)[C@@H](C=O)Cc1ccc([N+](=O)[O-])cc1: 0.0
- C[S@](=O)[C@H](C=O)Cc1ccc([N+](=O)[O-])cc1: 0.2